# Heats of reaction, computed (gas phase, 298.15 K, ±0.6 kcal/mol)

reaction: ΔH (kcal/mol)
CC(=O)CCSCCO + methylamine, CN → CN=C(C)CCSCCO + water, O: -2.8
CC(=O)CCSCCO + water, O → CC(O)(O)CCSCCO: -4.5
COC(=O)c1cscc1F + methane, C → methyl formate, COC=O + Cc1cscc1F: 6.6
COC(=O)c1cscc1F + water, O → methanol, CO + O=C(O)c1cscc1F: 5.2
C1CC2NCSCC2CS1 + hydrogen peroxide, OO → O=S1CCC2NCSCC2C1 + water, O: -49.8
C1CC2NCSCC2CS1 + chlorine, ClCl → ClC1CSCC2CSCNC12 + hydrogen chloride, Cl: -29.4